Calculated effects of one substituent (gas phase, 298.15 K, ±0.5 kcal/mol):

Bond dissociation enthalpy

| substituent | molecule | product | bond dissociation enthalpy (kcal/mol) |
| --- | --- | --- | --- |
| phenyl | O=C1CC(c2ccccc2)CCN1[N+](=O)[O-] | O=C1CC(c2ccccc2)C[CH]N1[N+](=O)[O-] + [H] | 95.3 |
| tert-butyl | CC(C)(C)C1CCN([N+](=O)[O-])C(=O)C1 | CC(C)(C)C1C[CH]N([N+](=O)[O-])C(=O)C1 + [H] | 95.3 |
| aminomethyl | NCC1CCN([N+](=O)[O-])C(=O)C1 | NCC1C[CH]N([N+](=O)[O-])C(=O)C1 + [H] | 95.5 |
| cyano | N#CC1CCN([N+](=O)[O-])C(=O)C1 | N#CC1C[CH]N([N+](=O)[O-])C(=O)C1 + [H] | 95.6 |
| acetamido | CC(=O)NC1CCN([N+](=O)[O-])C(=O)C1 | CC(=O)NC1C[CH]N([N+](=O)[O-])C(=O)C1 + [H] | 95.6 |
| carboxy | O=C(O)C1CCN([N+](=O)[O-])C(=O)C1 | O=C(O)C1C[CH]N([N+](=O)[O-])C(=O)C1 + [H] | 95.7 |
| bromo | O=C1CC(Br)CCN1[N+](=O)[O-] | O=C1CC(Br)C[CH]N1[N+](=O)[O-] + [H] | 96.0 |
| hydroxy | O=C1CC(O)CCN1[N+](=O)[O-] | O=C1CC(O)C[CH]N1[N+](=O)[O-] + [H] | 96.4 |

| substituent | molecule | product | bond dissociation enthalpy (kcal/mol) |
| --- | --- | --- | --- |
| mercapto | NCCNC(=O)C(N)S | NCCNC(=O)[CH]S + [NH2] | 73.5 |
| cyano | N#CC(N)C(=O)NCCN | N#C[CH]C(=O)NCCN + [NH2] | 74.7 |
| methylthio | CSC(N)C(=O)NCCN | CS[CH]C(=O)NCCN + [NH2] | 75.3 |
| methoxycarbonyl | COC(=O)C(N)C(=O)NCCN | COC(=O)[CH]C(=O)NCCN + [NH2] | 79.1 |
| acetyl | CC(=O)C(N)C(=O)NCCN | CC(=O)[CH]C(=O)NCCN + [NH2] | 80.1 |
| methyl | CC(N)C(=O)NCCN | C[CH]C(=O)NCCN + [NH2] | 81.6 |
| 2-oxopropyl | CC(=O)CC(N)C(=O)NCCN | CC(=O)C[CH]C(=O)NCCN + [NH2] | 82.9 |
| H | NCCNC(=O)CN | [CH2]C(=O)NCCN + [NH2] | 83.5 |

Deprotonation enthalpy

| substituent | molecule | product | deprotonation enthalpy (kcal/mol) |
| --- | --- | --- | --- |
| methylsulfonyl | CC(CC(=O)O)OC(=O)CS(C)(=O)=O | CC(CC(=O)O)OC(=O)[CH-]S(C)(=O)=O | 339.6 |
| mercapto | CC(CC(=O)O)OC(=O)CS | CC(CC(=O)O)OC(=O)[CH-]S | 354.9 |
| bromo | CC(CC(=O)O)OC(=O)CBr | CC(CC(=O)O)OC(=O)[CH-]Br | 357.3 |
| H | CC(=O)OC(C)CC(=O)O | [CH2-]C(=O)OC(C)CC(=O)O | 357.7 |
| dimethylamino | CC(CC(=O)O)OC(=O)CN(C)C | CC(CC(=O)O)OC(=O)[CH-]N(C)C | 364.7 |
| cyclopropyl | CC(CC(=O)O)OC(=O)CC1CC1 | CC(CC(=O)O)OC(=O)[CH-]C1CC1 | 364.8 |